## Reaction enthalpies from bond strengths (computed, isolated molecules, 298.15 K, bond dissociation enthalpies in kJ/mol, machine-learned potential, ±2 kJ/mol)

CC#CC(O)C=CC + C -> CC=CC + CC#CCO: ΔH 21.9 kJ/mol
  broken: C-C in CC#CC(O)C=CC 358.5, C-H in C 438.0
  formed: C-C in CC=CC 424.4, C-H in CC#CCO 350.2

CCCC(=O)OCC + OO -> O + CCCC(=O)OC(C)O: ΔH -306.5 kJ/mol
  broken: H-C in CCCC(=O)OCC 409.0, O-O in OO 209.5
  formed: H-O in O 496.4, C-O in CCCC(=O)OC(C)O 428.6

CC(C)c1nc(C(=O)O)c[nH]1 + Cl -> CC(C)c1nc(C(=O)O)c(Cl)[nH]1 + [H][H]: ΔH 83.3 kJ/mol
  broken: C-H in CC(C)c1nc(C(=O)O)c[nH]1 511.6, Cl-H in Cl 431.1
  formed: C-Cl in CC(C)c1nc(C(=O)O)c(Cl)[nH]1 424.0, H-H in [H][H] 435.4